Conformers, computed (isolated molecules, atoms numbered as in the SMILES, hydrogens last, ±0.1 kcal/mol):

**CSC(=O)c1c(OC(F)(F)F)nc(C)c(Br)c1C(F)F**

{"conformer": "1", "shape": "C1-S2-C3-O4 1°; S2-C3-C5-C6 -98°; C5-C6-O7-C8 -180°; C6-O7-C8-F9 61°; C15-C17-C18-F19 84°", "delta_e_kcal_per_mol": 0.00}
{"conformer": "2", "shape": "C1-S2-C3-O4 0°; S2-C3-C5-C6 80°; C5-C6-O7-C8 -176°; C6-O7-C8-F9 59°; C15-C17-C18-F19 -157°", "delta_e_kcal_per_mol": 0.36}
{"conformer": "3", "shape": "C1-S2-C3-O4 -4°; S2-C3-C5-C6 -79°; C5-C6-O7-C8 171°; C6-O7-C8-F9 -174°; C15-C17-C18-F19 -59°", "delta_e_kcal_per_mol": 0.36}

**CC(=O)C[P@](C[C@H](C)c1ccccc1)[C@H]1CCCCCN1**

{"conformer": "1", "shape": "C1-C2-C4-P5 -90°; C2-C4-P5-C6 -78°; C4-P5-C6-C7 171°; P5-C6-C7-C8 -172°; C6-C7-C9-C10 -109°", "delta_e_kcal_per_mol": 0.00}
{"conformer": "2", "shape": "C1-C2-C4-P5 -78°; C2-C4-P5-C6 65°; C4-P5-C6-C7 166°; P5-C6-C7-C8 -173°; C6-C7-C9-C10 -108°", "delta_e_kcal_per_mol": 0.32}
{"conformer": "3", "shape": "C1-C2-C4-P5 -74°; C2-C4-P5-C6 -66°; C4-P5-C6-C7 131°; P5-C6-C7-C8 67°; C6-C7-C9-C10 -73°", "delta_e_kcal_per_mol": 1.24}
{"conformer": "4", "shape": "C1-C2-C4-P5 75°; C2-C4-P5-C6 155°; C4-P5-C6-C7 166°; P5-C6-C7-C8 -75°; C6-C7-C9-C10 59°", "delta_e_kcal_per_mol": 2.68}
{"conformer": "5", "shape": "C1-C2-C4-P5 -91°; C2-C4-P5-C6 -78°; C4-P5-C6-C7 -74°; P5-C6-C7-C8 -171°; C6-C7-C9-C10 56°", "delta_e_kcal_per_mol": 3.27}

**CC(=O)C[P@](C[C@H](C)c1ccccc1)[C@@H]1CCCCCN1**

{"conformer": "1", "shape": "C1-C2-C4-P5 60°; C2-C4-P5-C6 -173°; C4-P5-C6-C7 100°; P5-C6-C7-C8 69°; C6-C7-C9-C10 -81°", "delta_e_kcal_per_mol": 0.00}
{"conformer": "2", "shape": "C1-C2-C4-P5 -90°; C2-C4-P5-C6 -85°; C4-P5-C6-C7 -177°; P5-C6-C7-C8 -68°; C6-C7-C9-C10 -121°", "delta_e_kcal_per_mol": 0.75}
{"conformer": "3", "shape": "C1-C2-C4-P5 122°; C2-C4-P5-C6 49°; C4-P5-C6-C7 62°; P5-C6-C7-C8 176°; C6-C7-C9-C10 -123°", "delta_e_kcal_per_mol": 1.47}
{"conformer": "4", "shape": "C1-C2-C4-P5 -104°; C2-C4-P5-C6 49°; C4-P5-C6-C7 77°; P5-C6-C7-C8 -172°; C6-C7-C9-C10 -120°", "delta_e_kcal_per_mol": 1.82}
{"conformer": "5", "shape": "C1-C2-C4-P5 86°; C2-C4-P5-C6 36°; C4-P5-C6-C7 177°; P5-C6-C7-C8 -152°; C6-C7-C9-C10 42°", "delta_e_kcal_per_mol": 2.42}